Reaction thermochemistry, computed (isolated molecules, 298.15 K, ±3 kJ/mol)

| reaction | type | reaction enthalpy (kJ/mol) | ΔG (kJ/mol) | log10 K |
| --- | --- | --- | --- | --- |
| O=[N+]([O-])c1nc(CO)c[nH]1 + C ⇌ CO + Cc1c[nH]c([N+](=O)[O-])n1 | exchange of groups with methane | 17.9 | 9.2 | -1.6 |
| O=[N+]([O-])c1nc(CO)c[nH]1 + ClCl ⇌ O=[N+]([O-])c1nc(CO)c(Cl)[nH]1 + Cl | chlorination of the aromatic ring | -104.6 | -102.9 | 18.0 |
| O=[N+]([O-])c1nc(Cc2ccccc2)c[nH]1 + O[N+](=O)[O-] ⇌ O=[N+]([O-])c1nc(Cc2ccccc2)c([N+](=O)[O-])[nH]1 + O | nitration of the aromatic ring with nitric acid | -103.9 | -96.3 | 16.9 |
| O=[N+]([O-])c1nc(Cc2ccccc2)c[nH]1 + ClCl ⇌ O=[N+]([O-])c1nc(Cc2ccccc2)c(Cl)[nH]1 + Cl | chlorination of the aromatic ring | -104.7 | -101.9 | 17.8 |
| OCc1c[nH]c(C(F)(F)F)n1 + C ⇌ CO + Cc1c[nH]c(C(F)(F)F)n1 | exchange of groups with methane | 19.4 | 10.6 | -1.9 |
| OCc1c[nH]c(C(F)(F)F)n1 + ClCl ⇌ OC(Cl)c1c[nH]c(C(F)(F)F)n1 + Cl | chlorination of a saturated carbon | -137.0 | -132.6 | 23.2 |
| OCc1c[nH]c(Cl)n1 ⇌ O=Cc1c[nH]c(Cl)n1 + [H][H] | loss of hydrogen from the alcohol | 63.8 | 29.3 | -5.1 |
| OCc1c[nH]c(Cl)n1 + ClCl ⇌ OCc1nc(Cl)[nH]c1Cl + Cl | chlorination of the aromatic ring | -106.6 | -104.9 | 18.4 |